Computed reaction enthalpies from bond strengths (isolated molecules, 298.15 K, bond dissociation enthalpies in kJ/mol, machine-learned potential, ±2 kJ/mol)

CC(=O)NOC(=O)CC(=O)O + N -> CC(=O)NN + O=C(O)CC(=O)O
Broken: N-O in CC(=O)NOC(=O)CC(=O)O 262.0, N-H in N 448.6
Formed: N-N in CC(=O)NN 321.1, O-H in O=C(O)CC(=O)O 465.2
ΔH = 710.6 - 786.3 = -75.7 kJ/mol

CC(N)(O)c1ccccc1 + Cl -> NC(O)(CCl)c1ccccc1 + [H][H]
Broken: C-H in CC(N)(O)c1ccccc1 431.0, Cl-H in Cl 431.1
Formed: C-Cl in NC(O)(CCl)c1ccccc1 366.1, H-H in [H][H] 435.4
ΔH = 862.1 - 801.5 = 60.6 kJ/mol